Reaction thermochemistry (computed, gas phase, 298.15 K, machine-learned potential, ±0.02 eV)

reaction: type, heat of reaction (eV), ΔG (eV), log10 K
CC(C)c1c[nH]nn1 + C (methane) = CC (ethane) + CCc1c[nH]nn1: exchange of groups with methane, 0.178, 0.128, -2.2